# Conformers (computed, gas phase, atoms numbered as in the SMILES, hydrogens last, from a machine-learned potential, ±0.4 kJ/mol)

## COC(=O)[C@@H]1C=C1CN

conformer,shape,energy above the lowest (kJ/mol)
1,C1-O2-C3-O4 0°; O2-C3-C5-C6 -149°; C6-C7-C8-N9 1°; C7-C8-N9-H17 -59°,0.0
2,C1-O2-C3-O4 0°; O2-C3-C5-C6 -152°; C6-C7-C8-N9 126°; C7-C8-N9-H17 -57°,2.6
3,C1-O2-C3-O4 0°; O2-C3-C5-C6 29°; C6-C7-C8-N9 127°; C7-C8-N9-H17 -59°,5.0
4,C1-O2-C3-O4 1°; O2-C3-C5-C6 -150°; C6-C7-C8-N9 135°; C7-C8-N9-H17 -70°,7.0
5,C1-O2-C3-O4 -1°; O2-C3-C5-C6 119°; C6-C7-C8-N9 -1°; C7-C8-N9-H17 -58°,21.9

18
COC(=O)[C@@H]1C=C1CN conformer 1, 0.0 kJ/mol
C 2.92 1.28 -1.54
O 1.72 1.57 -0.82
C 1.16 0.50 -0.22
O 1.62 -0.61 -0.27
C -0.09 0.88 0.50
C -0.46 0.11 1.74
C -1.13 -0.19 0.68
C -2.13 -0.99 -0.05
N -2.80 -2.03 0.73
H 3.25 2.22 -1.96
H 2.72 0.55 -2.32
H 3.68 0.87 -0.87
H -0.37 1.93 0.39
H -0.20 -0.03 2.77
H -1.63 -1.46 -0.90
H -2.89 -0.32 -0.47
H -2.12 -2.68 1.09
H -3.26 -1.61 1.53

18
COC(=O)[C@@H]1C=C1CN conformer 2, 2.6 kJ/mol
C 2.22 -0.18 -2.53
O 1.63 -0.71 -1.34
C 0.35 -0.34 -1.14
O -0.25 0.38 -1.90
C -0.19 -0.92 0.12
C -1.67 -1.18 0.21
C -1.26 -0.14 0.84
C -1.43 1.07 1.68
N -0.58 1.10 2.87
H 3.24 -0.54 -2.54
H 2.20 0.91 -2.51
H 1.68 -0.52 -3.40
H 0.51 -1.54 0.67
H -2.44 -1.84 -0.14
H -2.47 1.16 1.99
H -1.20 1.95 1.07
H -0.76 0.29 3.44
H 0.39 1.06 2.60

18
COC(=O)[C@@H]1C=C1CN conformer 3, 5.0 kJ/mol
C 1.54 -1.69 -2.03
O 0.85 -1.23 -0.87
C 1.46 -0.21 -0.23
O 2.50 0.28 -0.61
C 0.71 0.25 0.97
C -0.16 -0.70 1.75
C -0.80 0.15 1.01
C -2.01 0.78 0.44
N -2.06 2.23 0.60
H 2.53 -2.05 -1.77
H 0.93 -2.50 -2.43
H 1.63 -0.89 -2.76
H 1.22 1.07 1.47
H -0.13 -1.53 2.43
H -2.05 0.55 -0.62
H -2.90 0.35 0.90
H -2.01 2.48 1.58
H -1.25 2.66 0.16

18
COC(=O)[C@@H]1C=C1CN conformer 4, 7.0 kJ/mol
C -0.99 -2.26 2.38
O -1.20 -1.63 1.11
C -0.08 -1.17 0.52
O 1.02 -1.29 1.01
C -0.39 -0.51 -0.77
C 0.67 -0.54 -1.86
C 0.56 0.58 -1.23
C 0.98 1.95 -0.91
N -0.17 2.85 -0.87
H -1.97 -2.58 2.71
H -0.32 -3.11 2.27
H -0.55 -1.56 3.08
H -1.44 -0.46 -1.03
H 1.14 -1.19 -2.57
H 1.76 2.25 -1.61
H 1.42 1.93 0.09
H -0.54 2.98 -1.80
H 0.11 3.76 -0.53

## COC(=O)[C@@H]1C=C1CO

conformer,shape,energy above the lowest (kJ/mol)
1,C1-O2-C3-O4 1°; O2-C3-C5-C6 -136°; C6-C7-C8-O9 -120°; C7-C8-O9-H17 35°; hydrogen bond O9-H···O4 2.13 Å,0.0
2,C1-O2-C3-O4 0°; O2-C3-C5-C6 -149°; C6-C7-C8-O9 2°; C7-C8-O9-H17 -58°,5.9
3,C1-O2-C3-O4 1°; O2-C3-C5-C6 -150°; C6-C7-C8-O9 135°; C7-C8-O9-H17 -62°,10.7
4,C1-O2-C3-O4 0°; O2-C3-C5-C6 -147°; C6-C7-C8-O9 8°; C7-C8-O9-H17 -172°,12.4

17
COC(=O)[C@@H]1C=C1CO conformer 1, 0.0 kJ/mol
C 1.39 -2.42 1.36
O 0.47 -2.01 0.34
C 0.46 -0.70 0.09
O 1.17 0.09 0.66
C -0.55 -0.34 -0.95
C -0.13 0.63 -2.03
C -0.84 1.13 -1.08
C -1.37 2.25 -0.28
O -0.98 2.12 1.07
H 1.28 -3.49 1.44
H 1.14 -1.93 2.30
H 2.41 -2.15 1.08
H -1.30 -1.09 -1.15
H 0.45 0.71 -2.93
H -1.03 3.20 -0.71
H -2.46 2.24 -0.30
H -0.10 1.75 1.09

17
COC(=O)[C@@H]1C=C1CO conformer 2, 5.9 kJ/mol
C 0.53 3.10 0.95
O 0.27 2.21 -0.14
C -0.18 0.99 0.23
O -0.35 0.67 1.38
C -0.41 0.12 -0.95
C -1.50 -0.92 -0.86
C -0.30 -1.37 -0.74
C 0.68 -2.43 -0.43
O 0.07 -3.65 -0.08
H 0.87 4.02 0.50
H 1.30 2.68 1.60
H -0.37 3.26 1.53
H -0.15 0.56 -1.91
H -2.57 -1.05 -0.84
H 1.30 -2.62 -1.30
H 1.33 -2.06 0.37
H -0.50 -3.50 0.67

17
COC(=O)[C@@H]1C=C1CO conformer 3, 10.7 kJ/mol
C -1.88 -2.58 0.67
O -0.62 -1.91 0.75
C -0.69 -0.58 0.59
O -1.72 0.02 0.40
C 0.66 0.05 0.65
C 0.76 1.46 1.18
C 0.87 1.33 -0.10
C 0.98 1.87 -1.47
O 1.98 1.21 -2.24
H -1.66 -3.63 0.83
H -2.33 -2.43 -0.30
H -2.55 -2.21 1.44
H 1.48 -0.65 0.78
H 0.69 2.05 2.07
H 1.16 2.95 -1.43
H 0.04 1.70 -1.99
H 2.82 1.35 -1.81

17
COC(=O)[C@@H]1C=C1CO conformer 4, 12.4 kJ/mol
C -0.07 3.07 1.31
O 0.69 1.89 1.06
C 0.16 1.08 0.12
O -0.87 1.33 -0.47
C 0.99 -0.13 -0.09
C 1.06 -0.74 -1.47
C 0.31 -1.36 -0.63
C -0.65 -2.40 -0.26
O -0.81 -3.29 -1.35
H -1.06 2.82 1.66
H 0.48 3.61 2.08
H -0.15 3.67 0.41
H 1.83 -0.22 0.60
H 1.48 -0.60 -2.45
H -1.59 -1.91 0.00
H -0.28 -2.93 0.63
H -1.52 -3.89 -1.14

## COC(=O)[C@@H]1C=C1P(C)C

conformer,shape,energy above the lowest (kJ/mol)
1,C1-O2-C3-O4 0°; O2-C3-C5-C6 -150°; C6-C7-P8-C9 -33°,0.0
2,C1-O2-C3-O4 0°; O2-C3-C5-C6 26°; C6-C7-P8-C9 -34°,3.6
3,C1-O2-C3-O4 0°; O2-C3-C5-C6 -159°; C6-C7-P8-C9 134°,5.3

## COC(=O)[C@@H]1C=C1S

conformer,shape,energy above the lowest (kJ/mol)
1,C1-O2-C3-O4 0°; O2-C3-C5-C6 -154°; C6-C7-S8-H14 179°,0.0
2,C1-O2-C3-O4 0°; O2-C3-C5-C6 -157°; C6-C7-S8-H14 -1°,0.3
3,C1-O2-C3-O4 0°; O2-C3-C5-C6 26°; C6-C7-S8-H14 178°,1.1
4,C1-O2-C3-O4 -1°; O2-C3-C5-C6 28°; C6-C7-S8-H14 0°,1.9

14
COC(=O)[C@@H]1C=C1S conformer 1, 0.0 kJ/mol
C -0.48 -2.55 -0.49
O -0.77 -1.16 -0.63
C 0.21 -0.34 -0.21
O 1.26 -0.74 0.25
C -0.17 1.09 -0.38
C 0.92 2.11 -0.53
C 0.35 2.08 0.63
S 0.21 2.63 2.24
H -1.36 -3.07 -0.86
H 0.40 -2.81 -1.09
H -0.28 -2.80 0.55
H -1.14 1.24 -0.83
H 1.66 2.49 -1.21
H -0.82 1.84 2.56

14
COC(=O)[C@@H]1C=C1S conformer 2, 0.3 kJ/mol
C 0.51 -2.54 -0.96
O 0.78 -1.47 -0.05
C -0.13 -0.48 -0.08
O -1.09 -0.48 -0.81
C 0.22 0.60 0.89
C -0.89 1.50 1.38
C -0.10 2.02 0.50
S 0.48 3.22 -0.57
H 1.32 -3.25 -0.81
H -0.45 -3.00 -0.74
H 0.50 -2.17 -1.98
H 1.08 0.39 1.51
H -1.75 1.55 2.02
H -0.48 4.12 -0.32

14
COC(=O)[C@@H]1C=C1S conformer 3, 1.1 kJ/mol
C -2.27 -0.05 0.76
O -1.05 0.03 0.02
C -0.02 0.54 0.71
O -0.09 0.89 1.86
C 1.24 0.60 -0.09
C 1.20 0.71 -1.59
C 1.54 -0.45 -1.12
S 1.97 -2.09 -1.35
H -2.58 0.94 1.08
H -2.14 -0.69 1.63
H -2.99 -0.48 0.08
H 2.05 1.04 0.48
H 0.99 1.37 -2.41
H 2.14 -2.36 -0.05

14
COC(=O)[C@@H]1C=C1S conformer 4, 1.9 kJ/mol
C 1.89 -1.31 0.81
O 0.71 -0.55 0.55
C 0.86 0.39 -0.40
O 1.90 0.60 -0.97
C -0.40 1.15 -0.66
C -1.44 1.33 0.41
C -1.73 0.48 -0.52
S -2.69 -0.69 -1.33
H 1.61 -2.02 1.58
H 2.22 -1.82 -0.08
H 2.69 -0.65 1.16
H -0.25 1.91 -1.42
H -1.67 1.84 1.32
H -3.70 -0.68 -0.45

## COC(=O)[C@@H]1C=C1[S@@](C)=O

conformer,shape,energy above the lowest (kJ/mol)
1,C1-O2-C3-O4 -1°; O2-C3-C5-C6 -143°; C6-C7-S8-C9 -120°,0.0
2,C1-O2-C3-O4 1°; O2-C3-C5-C6 -152°; C6-C7-S8-C9 30°,8.4
3,C1-O2-C3-O4 2°; O2-C3-C5-C6 -162°; C6-C7-S8-C9 114°,9.6
4,C1-O2-C3-O4 -4°; O2-C3-C5-C6 23°; C6-C7-S8-C9 128°,9.7

18
COC(=O)[C@@H]1C=C1[S@@](C)=O conformer 1, 0.0 kJ/mol
C 0.06 -2.90 -1.52
O 0.83 -1.70 -1.35
C 0.46 -0.96 -0.29
O -0.45 -1.24 0.44
C 1.31 0.26 -0.18
C 1.70 0.74 1.20
C 0.77 1.42 0.62
S -0.31 2.80 0.59
C -1.81 1.81 0.57
O -0.24 3.47 1.90
H 0.15 -3.54 -0.65
H 0.48 -3.38 -2.40
H -0.99 -2.66 -1.68
H 1.98 0.43 -1.01
H 2.35 0.56 2.03
H -1.81 1.17 -0.31
H -2.64 2.51 0.54
H -1.84 1.21 1.48

18
COC(=O)[C@@H]1C=C1[S@@](C)=O conformer 2, 8.4 kJ/mol
C -2.44 1.88 -2.16
O -2.21 0.95 -1.09
C -0.98 0.99 -0.58
O -0.12 1.75 -0.94
C -0.81 -0.02 0.51
C 0.19 0.29 1.60
C 0.56 -0.59 0.72
S 1.76 -1.61 -0.06
C 2.78 -1.80 1.41
O 1.15 -2.92 -0.35
H -1.77 1.67 -2.99
H -3.47 1.73 -2.46
H -2.28 2.90 -1.82
H -1.68 -0.63 0.72
H 0.39 0.93 2.43
H 2.19 -2.30 2.18
H 3.63 -2.41 1.13
H 3.10 -0.81 1.74

18
COC(=O)[C@@H]1C=C1[S@@](C)=O conformer 3, 9.6 kJ/mol
C 0.59 -3.39 0.00
O 0.68 -2.08 -0.56
C 0.86 -1.10 0.35
O 0.97 -1.29 1.53
C 0.90 0.24 -0.30
C 1.50 1.37 0.50
C 0.21 1.37 0.41
S -1.39 1.92 0.89
C -1.73 2.73 -0.69
O -2.25 0.73 0.94
H -0.26 -3.46 0.67
H 1.50 -3.63 0.56
H 0.47 -4.06 -0.84
H 0.96 0.23 -1.39
H 2.42 1.77 0.86
H -1.03 3.55 -0.83
H -1.65 1.99 -1.48
H -2.75 3.10 -0.62

18
COC(=O)[C@@H]1C=C1[S@@](C)=O conformer 4, 9.7 kJ/mol
C 2.56 1.84 0.03
O 1.78 0.64 0.02
C 0.99 0.48 1.09
O 0.96 1.24 2.03
C 0.13 -0.73 0.98
C 0.54 -1.89 0.09
C -0.42 -1.14 -0.36
S -1.47 -0.60 -1.67
C -2.98 -0.84 -0.72
O -1.28 0.85 -1.80
H 3.21 1.86 0.90
H 1.90 2.71 0.06
H 3.14 1.82 -0.88
H -0.45 -0.91 1.88
H 1.22 -2.71 0.00
H -3.10 -1.90 -0.49
H -2.92 -0.24 0.18
H -3.80 -0.49 -1.36

## COC(=O)[C@@H]1C=C1[S@](C)=O

conformer,shape,energy above the lowest (kJ/mol)
1,C1-O2-C3-O4 0°; O2-C3-C5-C6 -150°; C6-C7-S8-C9 -123°,0.0
2,C1-O2-C3-O4 0°; O2-C3-C5-C6 -153°; C6-C7-S8-C9 130°,3.6

18
COC(=O)[C@@H]1C=C1[S@](C)=O conformer 1, 0.0 kJ/mol
C -2.42 -0.46 -1.94
O -1.98 -0.62 -0.59
C -1.04 0.24 -0.21
O -0.57 1.10 -0.92
C -0.63 0.00 1.21
C -0.15 1.19 2.02
C 0.77 0.39 1.61
S 2.47 -0.09 1.54
C 2.54 -0.04 -0.26
O 2.53 -1.51 1.92
H -3.16 -1.25 -2.10
H -2.87 0.52 -2.08
H -1.59 -0.57 -2.63
H -1.12 -0.83 1.70
H -0.49 2.07 2.52
H 2.30 0.96 -0.60
H 3.56 -0.32 -0.53
H 1.84 -0.77 -0.65

18
COC(=O)[C@@H]1C=C1[S@](C)=O conformer 2, 3.6 kJ/mol
C -2.15 0.66 2.73
O -1.70 0.85 1.38
C -1.14 -0.24 0.83
O -1.02 -1.30 1.40
C -0.70 0.03 -0.57
C -0.64 -1.13 -1.53
C 0.50 -0.71 -1.10
S 2.23 -0.95 -0.92
C 2.66 0.69 -1.52
O 2.66 -1.93 -1.94
H -2.58 1.60 3.03
H -2.90 -0.13 2.76
H -1.32 0.39 3.37
H -0.92 1.03 -0.93
H -1.24 -1.83 -2.08
H 2.22 1.44 -0.87
H 3.75 0.75 -1.49
H 2.31 0.79 -2.55